## Reaction enthalpies from bond strengths (computed, gas phase, 298.15 K, bond dissociation enthalpies in kcal/mol, machine-learned potential, ±0.5 kcal/mol)

Brc1cccc2cc[nH]c12 + chlorine, ClCl -> hydrogen chloride, Cl + Clc1c[nH]c2c(Br)cccc12
Broken: H-C in Brc1cccc2cc[nH]c12 120.0, Cl-Cl in chlorine, ClCl 57.8
Formed: H-Cl in hydrogen chloride, Cl 103.0, C-Cl in Clc1c[nH]c2c(Br)cccc12 101.8
ΔH = 177.8 - 204.8 = -27.0 kcal/mol

CC#CCc1ccccc1 + hydrogen, [H][H] -> toluene, Cc1ccccc1 + propyne, C#CC
Broken: C-C in CC#CCc1ccccc1 110.9, H-H in hydrogen, [H][H] 104.1
Formed: C-H in toluene, Cc1ccccc1 89.5, C-H in propyne, C#CC 133.4
ΔH = 215.0 - 222.9 = -7.9 kcal/mol

SCC1CC1 + ammonia, N -> aminomethylcyclopropane, NCC1CC1 + hydrogen sulfide, S
Broken: C-S in SCC1CC1 72.3, N-H in ammonia, N 107.2
Formed: C-N in aminomethylcyclopropane, NCC1CC1 83.0, S-H in hydrogen sulfide, S 90.9
ΔH = 179.5 - 173.9 = 5.6 kcal/mol